# Bond dissociation enthalpy by substituent, computed (isolated molecules, 298.15 K, machine-learned potential, ±0.5 kcal/mol)

substituent: molecule, product, bond dissociation enthalpy (kcal/mol)
methylthio: CSCCCCC(=O)OO, CSC[CH]CCC(=O)OO + [H], 97.3
methylsulfonyl: CS(=O)(=O)CCCCC(=O)OO, CS(=O)(=O)C[CH]CCC(=O)OO + [H], 97.5
tert-butyl: CC(C)(C)CCCCC(=O)OO, CC(C)(C)C[CH]CCC(=O)OO + [H], 98.1
chloro: O=C(CCCCCl)OO, O=C(CC[CH]CCl)OO + [H], 98.9
H: CCCCC(=O)OO, C[CH]CCC(=O)OO + [H], 99.2
formyl: O=CCCCCC(=O)OO, O=CC[CH]CCC(=O)OO + [H], 99.3
vinyl: C=CCCCCC(=O)OO, C=CC[CH]CCC(=O)OO + [H], 99.3
carboxy: O=C(O)CCCCC(=O)OO, O=C(O)C[CH]CCC(=O)OO + [H], 99.8